# Electron affinities of radicals (computed, gas phase, 298.15 K, ±0.6 kcal/mol)

{"radical": "N#CC([O])(CF)Cc1ccc(C(F)(F)F)cc1", "anion": "N#CC([O-])(CF)Cc1ccc(C(F)(F)F)cc1", "electron_affinity_kcal_per_mol": 84.4}